Bond lengths and angles (computed, gas phase, atoms numbered as in the SMILES, hydrogens last)

NC[C@@](N)(O)c1ccccc1

bond     length (Å)
N1-C2    1.461
C2-C3    1.533
C3-N4    1.439
C3-O5    1.419
C3-C6    1.524
C6:C7    1.398
C7:C8    1.389
C8:C9    1.392
C9:C10   1.389
C10:C11  1.393
C11:C6   1.391

angle       value (degrees)
N1-C2-C3    108.7
C2-C3-N4    108.3
C2-C3-O5    107.7
C2-C3-C6    110.1
N4-C3-O5    110.7
N4-C3-C6    108.8
O5-C3-C6    111.2
C3-C6-C7    119.7
C3-C6-C11   121.2
C7-C6-C11   119.1
C6-C7-C8    120.5
C7-C8-C9    120.1
C8-C9-C10   119.6
C9-C10-C11  120.3

O=C[C@@H]1N[C@@H]1F

bond   length (Å)
O1=C2  1.206
C2-C3  1.487
C3-N4  1.489
N4-C5  1.417
C5-F6  1.356
C5-C3  1.479

angle     value (degrees)
O1-C2-C3  122.4
C2-C3-N4  113.7
C2-C3-C5  119.6
N4-C3-C5  57.0
C3-N4-C5  61.1
N4-C5-F6  115.1
N4-C5-C3  61.8
F6-C5-C3  119.4

CN(C)[C@@H]1CN(C=O)CCO1

bond     length (Å)
C1-N2    1.457
N2-C3    1.458
N2-C4    1.426
C4-C5    1.523
C5-N6    1.448
N6-C7    1.355
C7=O8    1.215
N6-C9    1.449
C9-C10   1.516
C10-O11  1.418
O11-C4   1.432

angle       value (degrees)
C1-N2-C3    110.2
C1-N2-C4    111.6
C3-N2-C4    114.8
N2-C4-C5    113.1
N2-C4-O11   110.9
C5-C4-O11   109.2
C4-C5-N6    109.1
C5-N6-C7    122.7
C5-N6-C9    115.8
C7-N6-C9    121.3
N6-C7-O8    125.3
N6-C9-C10   108.7
C9-C10-O11  110.8
C10-O11-C4  111.6

OCNc1c[nH]nc1CBr

bond     length (Å)
O1-C2    1.408
C2-N3    1.441
N3-C4    1.399
C4:C5    1.378
C5:N6    1.360
N6:N7    1.334
N7:C8    1.333
C8-C9    1.473
C9-Br10  1.970
C8:C4    1.413

angle       value (degrees)
O1-C2-N3    111.2
C2-N3-C4    116.1
N3-C4-C5    128.9
N3-C4-C8    126.3
C5-C4-C8    104.8
C4-C5-N6    105.7
C5-N6-N7    113.6
N6-N7-C8    104.5
N7-C8-C9    120.5
N7-C8-C4    111.4
C9-C8-C4    128.1
C8-C9-Br10  111.6

c1cnnc(NCc2cccc3c2SCCCC3)c1

bond     length (Å)
C1:C2    1.402
C2:N3    1.321
N3:N4    1.338
N4:C5    1.334
C5-N6    1.370
N6-C7    1.454
C7-C8    1.511
C8:C9    1.393
C9:C10   1.387
C10:C11  1.389
C11:C12  1.395
C12:C13  1.403
C13-S14  1.773
S14-C15  1.815
C15-C16  1.520
C16-C17  1.523
C17-C18  1.535
C5:C19   1.411
C19:C1   1.366
C13:C8   1.404
C18-C12  1.504

angle       value (degrees)
C2-C1-C19   117.7
C1-C2-N3    123.0
C2-N3-N4    119.9
N3-N4-C5    119.8
N4-C5-N6    117.1
N4-C5-C19   122.6
N6-C5-C19   120.2
C5-N6-C7    120.5
N6-C7-C8    114.4
C7-C8-C9    119.3
C7-C8-C13   121.6
C9-C8-C13   119.1
C8-C9-C10   120.6
C9-C10-C11  119.8

C[N+](C)([O-])CCC#N

bond   length (Å)
C1-N2  1.483
N2-C3  1.487
N2-O4  1.365
N2-C5  1.502
C5-C6  1.521
C6-C7  1.461
C7#N8  1.156

angle     value (degrees)
C1-N2-C3  109.0
C1-N2-O4  109.4
C1-N2-C5  108.0
C3-N2-O4  109.7
C3-N2-C5  111.3
O4-N2-C5  109.5
N2-C5-C6  111.1
C5-C6-C7  113.5
C6-C7-N8  178.5